Bond dissociation enthalpy by substituent, computed (isolated molecules, 298.15 K, machine-learned potential, ±2 kJ/mol)

| substituent | molecule | product | bond dissociation enthalpy (kJ/mol) |
| --- | --- | --- | --- |
| 2-thienyl | C#CCC(C)OC(=O)Cc1cccs1 | C#CC[C](C)OC(=O)Cc1cccs1 + [H] | 417 |
| H | C#CCC(C)OC(C)=O | C#CC[C](C)OC(C)=O + [H] | 419 |
| methylthio | C#CCC(C)OC(=O)CSC | C#CC[C](C)OC(=O)CSC + [H] | 419 |
| formyl | C#CCC(C)OC(=O)CC=O | C#CC[C](C)OC(=O)CC=O + [H] | 420 |
| acetoxy | C#CCC(C)OC(=O)COC(C)=O | C#CC[C](C)OC(=O)COC(C)=O + [H] | 421 |
| dihydroxyboryl | C#CCC(C)OC(=O)CB(O)O | C#CC[C](C)OC(=O)CB(O)O + [H] | 421 |